## Reaction enthalpies from bond strengths, calculated (gas phase, 298.15 K, bond dissociation enthalpies in kcal/mol, ±0.5 kcal/mol)

OCCSCc1ccccc1 + S (hydrogen sulfide) -> OCS + CSCc1ccccc1: ΔH 5.6 kcal/mol
  broken: C-C in OCCSCc1ccccc1 81.7, S-H in S (hydrogen sulfide) 90.9
  formed: C-S in OCS 72.8, C-H in CSCc1ccccc1 94.2

OCSCO + Br (hydrogen bromide) -> OCSCBr + O (water): ΔH -5.3 kcal/mol
  broken: C-O in OCSCO 89.6, Br-H in Br (hydrogen bromide) 87.2
  formed: C-Br in OCSCBr 63.5, O-H in O (water) 118.6

SCSCc1ccccc1 + CCl (chloromethane) -> C (methane) + SCSCc1cccc(Cl)c1: ΔH -5.4 kcal/mol
  broken: H-C in SCSCc1ccccc1 112.6, C-Cl in CCl (chloromethane) 83.6
  formed: H-C in C (methane) 104.7, C-Cl in SCSCc1cccc(Cl)c1 96.9